## Computed electron affinities of radicals (isolated molecules, 298.15 K, machine-learned potential, ±0.5 kcal/mol)

| radical | anion | electron affinity (kcal/mol) |
| --- | --- | --- |
| Cc1ncnnc1[NH] | Cc1ncnnc1[NH-] | 60.5 |